**Calculated bonds broken and formed (isolated molecules, 298.15 K, bond dissociation enthalpies in kcal/mol, ±0.6 kcal/mol)**

O=[N+]([O-])c1ccc2ccc(Cl)nc2c1 + methane, C → Cc1ccc2ccc(Cl)nc2c1 + O=[NH+][O-]; broken C-N in O=[N+]([O-])c1ccc2ccc(Cl)nc2c1 72.2, C-H in methane, C 104.7; formed C-C in Cc1ccc2ccc(Cl)nc2c1 104.0, N-H in O=[NH+][O-] 70.4; ΔH 176.9 - 174.4 = 2.5 kcal/mol